A distorted molecule: calculated positions (Å) and forces (kcal/mol/Å, ±0.2); atoms in the order of the SMILES, hydrogens last

# O=C(O)/C=C\C(=O)CCl

Energy above the relaxed shape: 18.8 kcal/mol

atom x y z Fx Fy Fz
O1 0.361 -1.264 1.107 43.1 -65.4 -4.9
C2 -0.447 -0.560 1.562 -68.0 87.8 26.5
O3 -1.220 -0.687 2.726 37.8 -41.3 -23.5
C4 -0.762 0.760 0.908 -61.7 18.2 55.3
C5 -0.133 1.256 -0.123 27.7 -64.0 -18.3
C6 0.964 0.537 -0.855 -86.4 -52.0 -5.9
O7 2.062 0.825 -0.663 122.4 42.4 19.9
C8 0.690 -0.630 -1.810 -19.1 40.3 21.3
Cl9 -0.479 -0.041 -2.944 -21.6 5.3 -27.5
H10 -0.984 -1.575 3.112 -7.8 28.4 -10.4
H11 -1.606 1.409 1.334 31.8 -29.2 -7.7
H12 -0.403 2.139 -0.532 -19.3 63.5 -23.7
H13 0.281 -1.458 -1.316 -10.6 -25.0 17.4
H14 1.589 -0.858 -2.284 31.6 -8.8 -18.7